Computed conformers (isolated molecules, atoms numbered as in the SMILES, hydrogens last, ±0.4 kJ/mol):

**CC[C@H]1CCC[C@H](C(N)=O)N1**

conformer,shape,relative energy (kJ/mol)
1,C1-C2-C3-C4 63°; C6-C7-C8-N9 -101°; C7-C8-N9-H25 6°; C2 on C3 axial; C8 on C7 equatorial,0.00
2,C1-C2-C3-C4 179°; C6-C7-C8-N9 -149°; C7-C8-N9-H25 -174°; C2 on C3 axial; C8 on C7 equatorial,0.13
3,C1-C2-C3-C4 177°; C6-C7-C8-N9 36°; C7-C8-N9-H25 -8°; C2 on C3 equatorial; C8 on C7 axial,1.54
4,C1-C2-C3-C4 65°; C6-C7-C8-N9 -149°; C7-C8-N9-H25 -173°; C2 on C3 axial; C8 on C7 equatorial,2.18
5,C1-C2-C3-C4 66°; C6-C7-C8-N9 38°; C7-C8-N9-H25 1°; C2 on C3 equatorial; C8 on C7 axial,2.54

**CC[C@H]1CCC[C@@H](C(N)=O)N1**

conformer,shape,relative energy (kJ/mol)
1,C1-C2-C3-C4 177°; C6-C7-C8-N9 101°; C7-C8-N9-H25 -7°; C2 on C3 equatorial; C8 on C7 equatorial,0.00
2,C1-C2-C3-C4 64°; C6-C7-C8-N9 100°; C7-C8-N9-H25 -6°; C2 on C3 equatorial; C8 on C7 equatorial,0.98
3,C1-C2-C3-C4 172°; C6-C7-C8-N9 148°; C7-C8-N9-H25 4°; C2 on C3 equatorial; C8 on C7 equatorial,3.18
4,C1-C2-C3-C4 61°; C6-C7-C8-N9 148°; C7-C8-N9-H25 5°; C2 on C3 equatorial; C8 on C7 equatorial,4.15
5,C1-C2-C3-C4 -65°; C6-C7-C8-N9 148°; C7-C8-N9-H25 173°; C2 on C3 equatorial; C8 on C7 equatorial,6.63

**CC[C@H]1CCC[C@H](C)N1**

conformer,shape,relative energy (kJ/mol)
1,C1-C2-C3-C4 175°; C2 on C3 equatorial; C8 on C7 axial,0.00
2,C1-C2-C3-C4 64°; C2 on C3 equatorial; C8 on C7 axial,0.86
3,C1-C2-C3-C4 -58°; C2 on C3 equatorial; C8 on C7 axial,3.71
4,C1-C2-C3-C4 -180°,17.03
5,C1-C2-C3-C4 69°,19.04

**CC[C@H]1CCC[C@@H](C)N1**

conformer,shape,relative energy (kJ/mol)
1,C1-C2-C3-C4 175°; C2 on C3 equatorial; C8 on C7 equatorial,0.00
2,C1-C2-C3-C4 63°; C2 on C3 equatorial; C8 on C7 equatorial,0.97
3,C1-C2-C3-C4 -59°; C2 on C3 equatorial; C8 on C7 equatorial,3.46
4,C1-C2-C3-C4 62°; C2 on C3 equatorial; C8 on C7 equatorial,5.81
5,C1-C2-C3-C4 -63°; C2 on C3 equatorial; C8 on C7 equatorial,8.50

**CC[C@H]1CCC[C@@H](O)N1**

conformer,shape,relative energy (kJ/mol)
1,C1-C2-C3-C4 176°; C6-C7-O8-H23 68°; C2 on C3 equatorial; O8 on C7 equatorial,0.00
2,C1-C2-C3-C4 -61°; C6-C7-O8-H23 68°; C2 on C3 equatorial; O8 on C7 equatorial,3.49
3,C1-C2-C3-C4 62°; C6-C7-O8-H23 171°; C2 on C3 equatorial; O8 on C7 equatorial,3.72
4,C1-C2-C3-C4 177°; C6-C7-O8-H23 -69°; C2 on C3 equatorial; O8 on C7 equatorial,12.15
5,C1-C2-C3-C4 65°; C6-C7-O8-H23 -70°; C2 on C3 equatorial; O8 on C7 equatorial,13.20

**CC[C@H]1CCC[C@H]([N+](=O)[O-])N1**

conformer,shape,relative energy (kJ/mol)
1,C1-C2-C3-C4 62°; C6-C7-N8-O9 -126°,0.00
2,C1-C2-C3-C4 173°; C6-C7-N8-O9 71°; C2 on C3 equatorial; N8 on C7 axial,1.38
3,C1-C2-C3-C4 -178°; C6-C7-N8-O9 14°; C2 on C3 axial; N8 on C7 equatorial,2.23
4,C1-C2-C3-C4 64°; C6-C7-N8-O9 -168°; C2 on C3 axial; N8 on C7 equatorial,4.75
5,C1-C2-C3-C4 -61°; C6-C7-N8-O9 75°; C2 on C3 equatorial; N8 on C7 axial,5.50